Calculated electron affinities of radicals (gas phase, 298.15 K, from a machine-learned potential, ±3 kJ/mol)

| radical | anion | electron affinity (kJ/mol) |
| --- | --- | --- |
| O=C([N]C(NO)c1nnon1)Oc1nnon1 | O=C([N-]C(NO)c1nnon1)Oc1nnon1 | 433 |
| O=C(NC([N]O)c1nnon1)Oc1nnon1 | O=C(NC([N-]O)c1nnon1)Oc1nnon1 | 216 |
| O=C([N]C1(C=NO)CCCCCC1)OB(O)c1ccon1 | O=C([N-]C1(C=NO)CCCCCC1)OB(O)c1ccon1 | 364 |
| [O]B(OC(=O)NC1(C=NO)CCCCCC1)c1ccon1 | O=C(NC1(C=NO)CCCCCC1)OB([O-])c1ccon1 | 417 |
| O=C([N]C1(F)CCOC1Sc1ccccn1)N1CCCNC1 | O=C([N-]C1(F)CCOC1Sc1ccccn1)N1CCCNC1 | 317 |
| O=C(NC1(F)CCOC1Sc1ccccn1)N1CCC[N]C1 | O=C(NC1(F)CCOC1Sc1ccccn1)N1CCC[N-]C1 | 181 |
| O=C([N]C1(O)CC(OC(F)(F)F)C1)C1CCOCO1 | O=C([N-]C1(O)CC(OC(F)(F)F)C1)C1CCOCO1 | 355 |
| [O]C1(NC(=O)C2CCOCO2)CC(OC(F)(F)F)C1 | O=C(NC1([O-])CC(OC(F)(F)F)C1)C1CCOCO1 | 286 |
| O=C([N]C12CCCC1CC2)c1cccc2ccccc12 | O=C([N-]C12CCCC1CC2)c1cccc2ccccc12 | 286 |
| O=C([N]C12CCCCC1CNCC2)c1ccncn1 | O=C([N-]C12CCCCC1CNCC2)c1ccncn1 | 312 |
| O=C(NC12CCCCC1C[N]CC2)c1ccncn1 | O=C(NC12CCCCC1C[N-]CC2)c1ccncn1 | 104 |
| O=C([N]C12CCNC1CCCO2)c1cnncn1 | O=C([N-]C12CCNC1CCCO2)c1cnncn1 | 349 |
| O=C(NC12CC[N]C1CCCO2)c1cnncn1 | O=C(NC12CC[N-]C1CCCO2)c1cnncn1 | 145 |
| O=C([N]C12CCNC1CCNC2)C1CS1 | O=C([N-]C12CCNC1CCNC2)C1CS1 | 309 |
| O=C(NC12CC[N]C1CCNC2)C1CS1 | O=C(NC12CC[N-]C1CCNC2)C1CS1 | 112 |
| O=C(NC12CCNC1CC[N]C2)C1CS1 | O=C(NC12CCNC1CC[N-]C2)C1CS1 | 146 |
| O=C(NC12CCNC1CCNC2)[C]1CS1 | O=C(NC12CCNC1CCNC2)[C-]1CS1 | 175 |